Enthalpies of isomers (calculated, gas phase, 298.15 K, from a machine-learned potential, ±0.009 eV):

C6H9NO2S

isomer: enthalpy above the lowest of these (eV)
C=CO[C@@H](/C=C\S)C(N)=O: 0.000
C=CO[C@@H](/C=C/S)C(N)=O: 0.079

C12H16O

O[C@@H]1CCCC[C@H]1c1ccccc1: 0.000
O[C@@H]1CCCC[C@@H]1c1ccccc1: 0.040